Calculated positions (Å) and forces (kcal/mol/Å, ±0.2), distorted molecules. Atoms in the order of the SMILES, hydrogens last

## N#CC[C@@H]1CCC=C[C@H]1OC(F)(F)F

Energy above the relaxed shape: 18.8 kcal/mol

| atom | x (Å) | y (Å) | z (Å) | Fx (kcal/mol/Å) | Fy (kcal/mol/Å) | Fz (kcal/mol/Å) |
| --- | --- | --- | --- | --- | --- | --- |
| N1 | 3.107 | -1.248 | 0.958 | 0.6 | -0.2 | 1.1 |
| C2 | 2.601 | -0.524 | 0.213 | -0.4 | 0.2 | -0.8 |
| C3 | 1.911 | 0.393 | -0.694 | 0.0 | -0.2 | -0.6 |
| C4 | 0.490 | 0.707 | -0.214 | 1.2 | 0.0 | -0.8 |
| C5 | 0.464 | 1.303 | 1.189 | -0.6 | -0.1 | 0.3 |
| C6 | -0.938 | 1.773 | 1.555 | 0.2 | -0.4 | -0.4 |
| C7 | -1.976 | 0.756 | 1.183 | -0.6 | 0.5 | 0.4 |
| C8 | -1.733 | -0.281 | 0.382 | -0.2 | 0.2 | -1.3 |
| C9 | -0.396 | -0.526 | -0.247 | 1.7 | 1.7 | 6.7 |
| O10 | -0.589 | -0.867 | -1.649 | 16.7 | -26.1 | -3.9 |
| C11 | -0.485 | -2.166 | -1.944 | 34.5 | -11.2 | 4.8 |
| F12 | 0.992 | -2.741 | -1.671 | -98.3 | 38.3 | -17.5 |
| F13 | -0.758 | -2.327 | -3.227 | 18.6 | -4.5 | 18.6 |
| F14 | -1.326 | -2.928 | -1.234 | 27.0 | 2.9 | -5.8 |
| H15 | 1.886 | -0.055 | -1.687 | 0.2 | -0.4 | 0.5 |
| H16 | 2.492 | 1.313 | -0.759 | -0.4 | -0.1 | 0.2 |
| H17 | 0.063 | 1.427 | -0.918 | -0.2 | 0.3 | 0.0 |
| H18 | 1.172 | 2.130 | 1.251 | 0.1 | 0.0 | -0.2 |
| H19 | 0.797 | 0.545 | 1.903 | 0.1 | 0.0 | -0.1 |
| H20 | -0.997 | 1.982 | 2.623 | -0.1 | 0.0 | 0.4 |
| H21 | -1.166 | 2.715 | 1.049 | -0.1 | 0.2 | -0.2 |
| H22 | -2.971 | 0.882 | 1.592 | 0.5 | -0.3 | -0.2 |
| H23 | -2.509 | -0.999 | 0.153 | -0.5 | -0.3 | 0.2 |
| H24 | 0.113 | -1.361 | 0.240 | 0.1 | -0.5 | -1.4 |

Bond to hydrogen, length, relaxed length, force on H away from its neighbour:
C3–H15 1.090 1.090 -0.3
C3–H16 1.090 1.090 -0.3
C4–H17 1.094 1.094 0.3
C5–H18 1.090 1.090 0.1
C5–H19 1.093 1.093 0.0
C6–H20 1.090 1.090 0.4
C6–H21 1.093 1.093 0.3
C7–H22 1.083 1.083 -0.6
C8–H23 1.082 1.082 0.5
C9–H24 1.092 1.092 -0.2

## O=c1cc([N+](=O)[O-])cc[nH]1

Energy above the relaxed shape: 86.4 kcal/mol

| atom | x (Å) | y (Å) | z (Å) | Fx (kcal/mol/Å) | Fy (kcal/mol/Å) | Fz (kcal/mol/Å) |
| --- | --- | --- | --- | --- | --- | --- |
| O1 | 1.703 | -2.513 | 0.341 | -56.4 | 34.5 | -13.2 |
| C2 | 0.873 | -1.558 | 0.103 | 120.4 | -130.4 | -16.8 |
| C3 | 0.759 | -0.463 | 0.797 | -56.4 | 175.6 | 198.2 |
| C4 | -0.124 | 0.636 | 0.522 | -5.9 | -33.7 | -18.9 |
| N5 | -0.505 | 1.770 | 1.527 | 64.4 | -12.4 | -98.0 |
| O6 | 0.007 | 1.685 | 2.613 | -24.1 | 18.8 | 20.0 |
| O7 | -0.906 | 2.750 | 0.843 | -5.4 | -10.6 | 70.1 |
| C8 | -0.748 | 0.802 | -0.731 | 11.3 | -63.1 | -39.7 |
| C9 | -0.423 | -0.424 | -1.613 | -66.1 | 101.2 | 35.9 |
| N10 | 0.267 | -1.421 | -1.058 | -19.3 | -96.6 | -196.4 |
| H11 | 1.077 | -0.439 | 1.936 | -3.6 | -5.7 | -60.5 |
| H12 | -1.430 | 1.722 | -0.878 | 30.8 | -49.7 | -10.5 |
| H13 | -0.915 | -0.549 | -2.638 | 26.0 | 1.5 | 39.5 |
| H14 | 0.493 | -2.293 | -1.920 | -15.5 | 70.7 | 90.4 |

Bond to hydrogen, length, relaxed length, force on H away from its neighbour:
C3–H11 1.183 1.078 -59.3
C8–H12 1.155 1.075 -56.5
C9–H13 1.144 1.078 -46.7
N10–H14 1.247 1.007 -114.8